Calculated electron affinities of radicals (gas phase, 298.15 K, ±2 kJ/mol)

radical                        anion                           electron affinity (kJ/mol)
CC(C)(C)c1cc(C=O)c(C[NH])o1    CC(C)(C)c1cc(C=O)c(C[NH-])o1    140
[CH2]C(=O)c1oc(Br)cc1C(C)(C)C  [CH2-]C(=O)c1oc(Br)cc1C(C)(C)C  220